## Effects of one substituent (computed, gas phase, 298.15 K, machine-learned potential, ±0.02 eV)

### Bond dissociation enthalpy

substituent	molecule	product	bond dissociation enthalpy (eV)
4-fluorophenyl	CC(=O)OC(c1ccccc1)c1ccc(F)cc1	CC(=O)O[CH]c1ccc(F)cc1 + [c]1ccccc1	3.891
propynyl	CC#CC(OC(C)=O)c1ccccc1	CC#C[CH]OC(C)=O + [c]1ccccc1	3.908
methoxycarbonyl	COC(=O)C(OC(C)=O)c1ccccc1	COC(=O)[CH]OC(C)=O + [c]1ccccc1	4.169
dimethylamino	CC(=O)OC(c1ccccc1)N(C)C	CC(=O)O[CH]N(C)C + [c]1ccccc1	4.310
methyl	CC(=O)OC(C)c1ccccc1	C[CH]OC(C)=O + [c]1ccccc1	4.379
fluoromethyl	CC(=O)OC(CF)c1ccccc1	CC(=O)O[CH]CF + [c]1ccccc1	4.384
H	CC(=O)OCc1ccccc1	[CH2]OC(C)=O + [c]1ccccc1	4.410
methoxymethyl	COCC(OC(C)=O)c1ccccc1	COC[CH]OC(C)=O + [c]1ccccc1	4.429

### Proton affinity

substituent	molecule	product	proton affinity (eV)
nitro	CC#CCC(=O)C(O)[N+](=O)[O-]	CC#CCC(=[OH+])C(O)[N+](=O)[O-]	8.069
fluoro	CC#CCC(=O)C(O)F	CC#CCC(=[OH+])C(O)F	8.294
hydroxy	CC#CCC(=O)C(O)O	CC#CCC(=[OH+])C(O)O	8.520
ethynyl	C#CC(O)C(=O)CC#CC	C#CC(O)C(=[OH+])CC#CC	8.534
H	CC#CCC(=O)CO	CC#CCC(=[OH+])CO	8.624
phenyl	CC#CCC(=O)C(O)c1ccccc1	CC#CCC(=[OH+])C(O)c1ccccc1	8.823
4-methylphenyl	CC#CCC(=O)C(O)c1ccc(C)cc1	CC#CCC(=[OH+])C(O)c1ccc(C)cc1	8.896